Computed acidities (isolated molecules, 298.15 K, ±0.5 kcal/mol):

Oc1ccc2cc(F)oc2c1

ion formed: atom | deprotonation enthalpy (kcal/mol)
- [O-]c1ccc2cc(F)oc2c1: O | 344.0

CS(=O)(=O)c1ccc2cccnc2c1

- [CH2-]S(=O)(=O)c1ccc2cccnc2c1: C | 359.8

NC1CCCC1OS(=O)(=O)O

- NC1CCCC1OS(=O)(=O)[O-]: O | 317.9